# Proton affinities, calculated (isolated molecules, 298.15 K, ±0.5 kcal/mol)

## O=Cn1ccc(=O)cc1

| ion formed | atom | proton affinity (kcal/mol) |
| --- | --- | --- |
| O=c1ccn(C=[OH+])cc1 | O | 188.9 |

## O=CCc1ccc(F)cc1

| ion formed | atom | proton affinity (kcal/mol) |
| --- | --- | --- |
| [OH+]=CCc1ccc(F)cc1 | O | 190.6 |

## C1NCC2CSCC2N1

| ion formed | atom | proton affinity (kcal/mol) |
| --- | --- | --- |
| C1NCC2CSCC2[NH2+]1 | N | 227.6 |
| C1NC2CSCC2C[NH2+]1 | N | 224.0 |
| C1NCC2C[SH+]CC2N1 | S | 206.7 |

## CS(=O)(=O)C(=Cc1ccccc1)C1CC(Cl)(S(C)(=O)=O)S1

| ion formed | atom | proton affinity (kcal/mol) |
| --- | --- | --- |
| CS(=O)(=O)C1(Cl)CC(C(=Cc2ccccc2)S(C)(=O)=[OH+])S1 | O | 210.7 |
| CS(=O)(=O)C(=Cc1ccccc1)C1CC(Cl)(S(C)(=O)=[OH+])S1 | O | 208.4 |
| CS(=O)(=O)C(=Cc1ccccc1)C1CC(Cl)(S(C)(=O)=O)[SH+]1 | S | 198.1 |

## O=C(NCCO)NCc1ccccc1

| ion formed | atom | proton affinity (kcal/mol) |
| --- | --- | --- |
| OCCNC(=[OH+])NCc1ccccc1 | O | 228.4 |

## C=Cc1nc2ccccc2[nH]1

| ion formed | atom | proton affinity (kcal/mol) |
| --- | --- | --- |
| C=Cc1[nH]c2ccccc2[nH+]1 | N | 230.7 |

## CP(C)BCB(O)O

| ion formed | atom | proton affinity (kcal/mol) |
| --- | --- | --- |
| C[PH+](C)BCB(O)O | P | 229.5 |
| CP(C)BCB(O)[OH2+] | O | 191.0 |

## C=CCOC(=O)C(O)C(=O)O

| ion formed | atom | proton affinity (kcal/mol) |
| --- | --- | --- |
| C=CCOC(=[OH+])C(O)C(=O)O | O | 200.1 |
| C=CCOC(=O)C(O)C(O)=[OH+] | O | 199.2 |
| C=CCOC(=O)C([OH2+])C(=O)O | O | 193.3 |
| C=CC[OH+]C(=O)C(O)C(=O)O | O | 183.7 |